**Calculated geometry (isolated molecules, Å, at the energy minimum)**

C1CC[C@H]2CCCS[C@@]23CC[C@H]3CC1, C13H22S:

36
C13H22S
H 3.087 -0.772 1.235
H 1.745 -2.140 -2.558
H -0.535 -2.483 -2.101
C 0.094 -2.341 -1.219
C 1.414 1.164 1.961
H -3.039 -0.390 -0.634
C -0.754 -1.622 -0.160
H 2.820 -2.589 -0.417
H 2.224 1.120 -0.138
H 1.960 0.670 2.763
C 1.597 0.548 0.551
C 0.050 0.787 0.327
H -2.559 0.290 0.908
H 0.349 -3.343 -0.862
H 1.505 -1.483 1.287
C -0.094 0.878 1.865
C 1.366 -1.628 -1.670
H -1.976 3.766 -0.585
H -0.344 -0.099 2.284
H -2.556 1.714 -1.796
C -2.678 1.719 -0.710
H -1.964 2.905 0.950
H -1.741 -2.090 -0.156
C 2.488 -1.573 -0.643
H -0.745 0.039 -1.510
S -0.033 2.463 -0.399
C 2.156 -0.867 0.667
H 3.342 -1.065 -1.099
C -1.785 2.798 -0.122
H -3.721 1.966 -0.500
H -0.356 -1.781 0.840
C -0.921 -0.123 -0.442
C -2.362 0.329 -0.169
H -0.785 1.616 2.267
H 1.126 -0.613 -1.995
H 1.622 2.230 1.979

Rotational constants (GHz): 0.929, 0.550, 0.435

C1CC[C@H]2CCCS[C@@]23CC[C@@H]3CC1, C13H22S:

36
C13H22S
H -0.812 3.296 -1.058
H -1.785 -0.519 -2.606
H 2.786 -1.475 0.450
C -2.385 -0.987 -0.574
H -3.141 0.993 -0.990
C -0.264 -1.874 -1.860
H 2.787 0.280 0.426
H -0.250 -2.763 -1.221
H 1.827 1.520 2.631
H 1.621 -1.524 2.600
C -1.713 -1.360 -1.910
S -0.370 0.682 2.166
H -2.811 0.703 0.713
C -0.687 2.598 -0.233
H 1.190 0.501 3.915
H 1.325 2.579 0.828
H -3.404 -1.374 -0.566
H -1.150 2.997 0.667
H -0.751 0.921 -1.507
C 2.105 -0.596 2.286
H 0.279 -1.409 0.585
C 0.845 -0.611 0.094
C 1.310 0.581 2.835
C 0.740 2.077 0.062
C 2.220 -0.595 0.762
C 0.885 -0.963 -1.399
H -0.018 -2.225 -2.866
H 1.809 -1.513 -1.591
H 3.102 -0.582 2.733
H -2.291 -2.164 -2.369
C 0.111 0.696 0.406
H 1.328 2.008 -0.856
H 0.944 -0.065 -2.019
C -1.075 1.130 -0.486
C -2.438 0.520 -0.298
H -1.868 -1.482 0.251

Rotational constants (GHz): 0.879, 0.573, 0.467

C1CC[C@H]2CCCS[C@H]2CNC1, C10H19NS:

31
C10H19NS
H -0.906 -2.350 0.597
C -0.742 -1.425 0.040
H 0.821 2.306 -0.834
C 1.719 0.033 2.660
H -1.632 -1.944 -2.682
C -1.767 -0.944 -2.258
H 1.066 -1.858 1.871
C -0.266 1.062 0.515
H -0.605 0.071 -3.731
C 1.890 1.477 2.224
C -0.245 -0.380 1.050
C 0.424 1.292 -0.841
H 0.369 -0.668 -2.481
H 1.062 0.000 3.532
C -2.003 -1.053 -0.752
H 1.277 0.610 -0.956
C 1.137 -0.819 1.540
H -2.658 -0.519 -2.723
H 0.074 -1.649 -0.651
H -2.786 -1.793 -0.580
H 2.688 -0.372 2.961
H -2.405 -0.106 -0.395
H -0.923 -0.388 1.910
C -0.555 -0.103 -2.656
H 2.293 2.094 3.026
H -1.301 1.377 0.379
H 2.575 1.546 1.375
N -0.493 1.190 -1.979
H -0.246 1.902 -2.647
S 0.306 2.227 1.791
H 1.832 -0.816 0.694

Rotational constants (GHz): 1.457, 0.569, 0.483